One bond to hydrogen stretched or pressed: calculated positions (Å) and forces (meV/Å, ±9); atoms in the order of the SMILES, hydrogens last

molecule                         bond     relaxed length (Å)  length (Å)  force on H, away from its neighbour (meV/Å)  energy above the relaxed shape (meV)
C=C(C)CC[C@H](Cl)[S@@](C)=O      C1–H11   1.081               1.298       -4165                                        550
O=C(O)C[C@H]1N[C@H]1CF           C5–H13   1.081               1.298       -4092                                        543
CSC[C@H](C#N)c1ccc(C(F)(F)F)cc1  C16–H26  1.082               1.407       -4758                                        1039

C=C(C)CC[C@H](Cl)[S@@](C)=O:

Positions:
C1 2.357 -0.798 0.996
C2 1.864 0.304 0.424
C3 1.603 1.559 1.203
C4 1.527 0.335 -1.042
C5 0.035 0.556 -1.304
C6 -0.826 -0.513 -0.667
Cl7 -0.617 -2.092 -1.463
S8 -2.583 -0.027 -0.795
C9 -3.224 -1.268 0.331
O10 -2.669 1.267 -0.075
H11 2.567 -1.876 0.305
H12 2.602 -0.822 2.049
H13 1.927 1.454 2.236
H14 2.131 2.404 0.758
H15 0.542 1.812 1.204
H16 2.075 1.149 -1.524
H17 1.846 -0.596 -1.513
H18 -0.159 0.578 -2.377
H19 -0.291 1.511 -0.891
H20 -0.594 -0.643 0.390
H21 -3.025 -2.264 -0.058
H22 -4.295 -1.093 0.398
H23 -2.757 -1.115 1.302

Forces:
C1 570 -3001 -2032
C2 58 -309 -224
C3 20 -7 86
C4 -10 14 -41
C5 -4 -18 -9
C6 4 -6 -5
Cl7 2 2 2
S8 -6 20 2
C9 -25 -14 -14
O10 7 -9 -2
H11 -682 3458 2219
H12 52 -180 -35
H13 2 12 3
H14 10 -7 -11
H15 -14 -10 -3
H16 -1 8 4
H17 1 23 38
H18 3 1 -1
H19 -8 20 4
H20 4 -3 4
H21 -6 15 4
H22 23 -6 2
H23 2 -1 9

O=C(O)C[C@H]1N[C@H]1CF:

Positions:
O1 -1.477 0.770 2.373
C2 -0.448 1.170 1.896
O3 0.141 2.316 2.292
C4 0.353 0.481 0.826
C5 -0.427 -0.635 0.199
N6 -1.259 -0.271 -0.953
C7 -0.119 -1.182 -1.139
C8 0.983 -0.642 -1.994
F9 2.190 -1.215 -1.610
H10 -0.419 2.682 2.988
H11 0.646 1.225 0.088
H12 1.271 0.110 1.287
H13 -0.944 -1.471 1.047
H14 -2.129 -0.789 -0.943
H15 -0.333 -2.234 -1.286
H16 0.821 -0.888 -3.043
H17 1.066 0.436 -1.889

Forces:
O1 42 42 -8
C2 -87 2 62
O3 23 2 -13
C4 -85 -169 130
C5 -1541 -2364 2280
N6 -30 -46 152
C7 -12 -172 55
C8 17 -13 9
F9 -3 8 -3
H10 -4 0 5
H11 -21 -14 -24
H12 -10 -7 -4
H13 1679 2644 -2634
H14 23 33 -7
H15 13 33 1
H16 -6 3 8
H17 2 17 -7

CSC[C@H](C#N)c1ccc(C(F)(F)F)cc1:

Positions:
C1 -0.604 0.492 2.550
S2 -1.390 1.996 1.937
C3 -2.372 1.354 0.569
C4 -1.643 1.363 -0.794
C5 -2.594 0.941 -1.829
N6 -3.371 0.583 -2.608
C7 -0.412 0.486 -0.788
C8 0.843 1.060 -0.605
C9 1.972 0.258 -0.495
C10 1.844 -1.123 -0.571
C11 3.053 -1.992 -0.386
F12 2.938 -3.155 -1.033
F13 4.168 -1.398 -0.820
F14 3.248 -2.287 0.909
C15 0.596 -1.707 -0.769
C16 -0.527 -0.899 -0.880
H17 -1.357 -0.267 2.752
H18 -0.122 0.765 3.485
H19 0.141 0.108 1.859
H20 -3.257 1.983 0.498
H21 -2.700 0.342 0.808
H22 -1.347 2.389 -1.012
H23 0.937 2.135 -0.536
H24 2.946 0.705 -0.355
H25 0.507 -2.779 -0.842
H26 -1.788 -1.485 -1.095

Forces:
C1 -9 23 -9
S2 10 -8 3
C3 -2 -35 -3
C4 -29 4 17
C5 26 -2 12
N6 -20 12 -11
C7 -399 -94 -59
C8 82 -39 -8
C9 11 11 3
C10 -55 84 -6
C11 21 -69 17
F12 -4 21 -2
F13 -11 7 -4
F14 -8 15 -17
C15 -255 -144 -36
C16 -3609 -1767 -601
H17 -9 -9 2
H18 12 2 9
H19 -3 -6 1
H20 1 7 -3
H21 10 26 -16
H22 8 15 -6
H23 -28 -29 0
H24 -6 -3 2
H25 10 -29 -2
H26 4254 2007 717